Enthalpies of isomers, computed (gas phase, 298.15 K)

C5H7BrO2 (±0.8 kJ/mol)

isomer: ΔH relative to the lowest isomer listed (kJ/mol)
O=C(/C=C/CBr)CO: 0
O=C(/C=C\CBr)CO: 5

C11H11NO3 (±3 kJ/mol)

CO[C@@H](Cc1ccc(C#N)cc1)C(=O)O: 46
COC(=O)c1c[nH]c2cc(OC)ccc12: 29
CC(=O)C/C=C/c1cccc([N+](=O)[O-])c1: 327
COc1c[nH]c2cc(OC(C)=O)ccc12: 58
CC(=O)O[C@@H](CO)c1ccc(C#N)cc1: 32
C=C[C@@H](C=O)OC(=O)Cc1ccncc1: 126
CC(=O)NCC(=O)c1cccc(C=O)c1: 0
N#Cc1ccc(CC(=O)OCCO)cc1: 42

C11H21N2OP (±3 kJ/mol)

Cc1c(P(C)C)cnn1[C@@H](C)CCCO: 59
CP(C)[C@@H]1NCN(C=O)[C@H]2CCCC[C@@H]12: 0
CC(C)C[P@@](C)CC(C)(C)c1ncon1: 108
C[P@@](CCCc1nnco1)CC(C)(C)C: 84

C8H14F3NO2S (±3 kJ/mol)

NS(=O)(=O)[C@@H]1CCCCC[C@H]1C(F)(F)F: 0
C[C@@H]1C[C@H](CN)S[C@@H](F)[C@@]1(O)C(O)(F)F: 5
CO[C@@H]1CCCN[C@@H](OC(F)(F)F)SC1: 102

C8H11BrO (±0.8 kJ/mol)

C#C[C@@H]1CCOC[C@@H](Br)C1: 1
C#C[C@@H]1CCOC[C@H](Br)C1: 0

C11H15NO (±2 kJ/mol)

C#CC[C@@H]1C=CCC[C@H]1NC(C)=O: 48
CC#C[C@@H]1CCC=C[C@@H]1NC(C)=O: 34
CC(=O)N[C@H]1C=C[C@H](C2CC2)C=C1: 25
C=CC[C@H]1C=C[C@@H](NC(C)=O)C=C1: 0

C11H12ClN3O3 (±3 kJ/mol)

NC(=O)c1oc(C=O)cc1/N=N/[C@@H]1CCC[C@H]1Cl: 0
NCc1ccc(OCc2cc(Cl)no2)nc1CO: 55

C15H27N3O4 (±4 kJ/mol)

CC(=O)[C@@]1(N(C)COC(=O)[C@H]2CC[C@](O)(N(C)C)CC2)CN1: 0
CO[C@@]1([C@@H](O/C=N\O)N2CCCC2)CNC[C@@H]2C[C@@H](O)C[C@H]21: 175
C=C(/C=N/O)[C@@H]1C[C@H]([N+](=O)[O-])[C@@](O)(CN)[C@@]1(CC)C(C)(C)C: 367
CCOC(=O)[C@]1(/N=N/[C@@H]2CCOCCN2)CC[C@@H](OC)CC1: 77